# Computed bond strengths of O=COCCCCO (isolated molecules, 298.15 K, ±1.9 kJ/mol)

bond: radicals formed | bond dissociation enthalpy (kJ/mol)
- O-H: [O]CCCCOC=O + hydrogen atom, [H] | 437
- C-H: O=COC[CH]CCO + hydrogen atom, [H] | 417
- C-O: formyl radical, [CH]=O + [O]CCCCO | 413
- C-H: O=[C]OCCCCO + hydrogen atom, [H] | 410
- C-H: O=CO[CH]CCCO + hydrogen atom, [H] | 410
- C-H: O=COCC[CH]CO + hydrogen atom, [H] | 407
- C-H: O=COCCC[CH]O + hydrogen atom, [H] | 395
- C-O: [CH2]CCCOC=O + hydroxyl radical, [OH] | 392
- C-O: [O]C=O + [CH2]CCCO | 385
- C-C: [CH2]COC=O + [CH2]CO | 377
- C-C: [CH2]OC=O + [CH2]CCO | 374
- C-C: [CH2]CCOC=O + [CH2]O | 361